**Conformers of C[C@]12CCS[C@@H]1C[C@H]2C(=O)C[C@@]1(S(C)(=O)=O)SC[C@H]1[Si](C)(C)C (computed, isolated molecules, atoms numbered as in the SMILES, hydrogens last, ±0.4 kJ/mol)**

conformer: shape | relative energy (kJ/mol)
- 1: C7-C8-C9-O10 -3°; C8-C9-C11-C12 124°; C9-C11-C12-S13 -174°; C11-C12-S13-C14 171°; C18-C19-Si20-C21 0° | 0.00
- 2: C7-C8-C9-O10 89°; C8-C9-C11-C12 166°; C9-C11-C12-S13 -65°; C11-C12-S13-C14 106°; C18-C19-Si20-C21 55° | 0.77
- 3: C7-C8-C9-O10 166°; C8-C9-C11-C12 173°; C9-C11-C12-S13 -66°; C11-C12-S13-C14 107°; C18-C19-Si20-C21 55° | 0.85
- 4: C7-C8-C9-O10 64°; C8-C9-C11-C12 -65°; C9-C11-C12-S13 -46°; C11-C12-S13-C14 -52°; C18-C19-Si20-C21 -66° | 4.89
- 5: C7-C8-C9-O10 -7°; C8-C9-C11-C12 -171°; C9-C11-C12-S13 71°; C11-C12-S13-C14 78°; C18-C19-Si20-C21 171° | 10.98